Conformers (computed, isolated molecules, atoms numbered as in the SMILES, hydrogens last, ±0.4 kJ/mol)

C=Cc1ncoc1C#C[P@](C)CC(N)=O

conformer	shape	energy above the lowest (kJ/mol)
1	C1-C2-C3-N4 -1°; C9-P10-C12-C13 67°; P10-C12-C13-N14 -81°; C12-C13-N14-H25 18°	0.0
2	C1-C2-C3-N4 -1°; C9-P10-C12-C13 64°; P10-C12-C13-N14 -83°; C12-C13-N14-H25 171°	0.0
3	C1-C2-C3-N4 -3°; C9-P10-C12-C13 44°; P10-C12-C13-N14 -101°; C12-C13-N14-H25 168°	0.1
4	C1-C2-C3-N4 172°; C9-P10-C12-C13 43°; P10-C12-C13-N14 -102°; C12-C13-N14-H25 19°	2.4
5	C1-C2-C3-N4 178°; C9-P10-C12-C13 66°; P10-C12-C13-N14 -81°; C12-C13-N14-H25 170°	4.9

CSCOC(=O)/C=C/CC(=O)O

conformer	shape	energy above the lowest (kJ/mol)
1	C1-S2-C3-O4 -69°; S2-C3-O4-C5 -179°; C3-O4-C5-O6 2°; O4-C5-C7-C8 1°; C7-C8-C9-C10 -130°	0.0
2	C1-S2-C3-O4 70°; S2-C3-O4-C5 -178°; C3-O4-C5-O6 -1°; O4-C5-C7-C8 -174°; C7-C8-C9-C10 -129°	0.3
3	C1-S2-C3-O4 -70°; S2-C3-O4-C5 -176°; C3-O4-C5-O6 0°; O4-C5-C7-C8 -177°; C7-C8-C9-C10 -129°	0.6
4	C1-S2-C3-O4 -70°; S2-C3-O4-C5 -178°; C3-O4-C5-O6 0°; O4-C5-C7-C8 -180°; C7-C8-C9-C10 -119°	1.4
5	C1-S2-C3-O4 -69°; S2-C3-O4-C5 -176°; C3-O4-C5-O6 0°; O4-C5-C7-C8 0°; C7-C8-C9-C10 136°	1.7

CSCOC(=O)/C=C\CC(=O)O

conformer	shape	energy above the lowest (kJ/mol)
1	C1-S2-C3-O4 -85°; S2-C3-O4-C5 94°; C3-O4-C5-O6 -1°; O4-C5-C7-C8 180°; C7-C8-C9-C10 -176°	0.0
2	C1-S2-C3-O4 69°; S2-C3-O4-C5 179°; C3-O4-C5-O6 -1°; O4-C5-C7-C8 -180°; C7-C8-C9-C10 180°	2.4
3	C1-S2-C3-O4 -69°; S2-C3-O4-C5 179°; C3-O4-C5-O6 1°; O4-C5-C7-C8 178°; C7-C8-C9-C10 -176°	2.5
4	C1-S2-C3-O4 -71°; S2-C3-O4-C5 177°; C3-O4-C5-O6 1°; O4-C5-C7-C8 -161°; C7-C8-C9-C10 -93°; hydrogen bond O12-H···O6 1.79 Å	2.5
5	C1-S2-C3-O4 -70°; S2-C3-O4-C5 -177°; C3-O4-C5-O6 0°; O4-C5-C7-C8 159°; C7-C8-C9-C10 93°; hydrogen bond O12-H···O6 1.79 Å	2.5

CCO[C@H]1N[C@H](C(C)C)[C@H](C=O)C[C@@H]1B(O)O

conformer	shape	energy above the lowest (kJ/mol)
1	C1-C2-O3-C4 174°; C2-O3-C4-N5 61°; N5-C6-C7-C8 -173°; C6-C10-C11-O12 -16°; C13-C14-B15-O16 -155°; O3 on C4 axial; C7 on C6 equatorial; C11 on C10 axial; B15 on C14 axial	0.0
2	C1-C2-O3-C4 176°; C2-O3-C4-N5 63°; N5-C6-C7-C8 61°; C6-C10-C11-O12 -126°; C13-C14-B15-O16 -10°	21.6
3	C1-C2-O3-C4 -179°; C2-O3-C4-N5 67°; N5-C6-C7-C8 178°; C6-C10-C11-O12 124°; C13-C14-B15-O16 -91°	23.4
4	C1-C2-O3-C4 -179°; C2-O3-C4-N5 77°; N5-C6-C7-C8 74°; C6-C10-C11-O12 -122°; C13-C14-B15-O16 -135°	35.5

CCO[C@H]1N[C@@H](C(C)C)[C@H](C=O)C[C@H]1B(O)O

conformer	shape	energy above the lowest (kJ/mol)
1	C1-C2-O3-C4 -178°; C2-O3-C4-N5 69°; N5-C6-C7-C8 -66°; C6-C10-C11-O12 -65°; C13-C14-B15-O16 155°; O3 on C4 equatorial; C7 on C6 equatorial; C11 on C10 equatorial; B15 on C14 axial; hydrogen bond O16-H···O3 1.88 Å	0.0
2	C1-C2-O3-C4 -108°; C2-O3-C4-N5 63°; N5-C6-C7-C8 -69°; C6-C10-C11-O12 -17°; C13-C14-B15-O16 -26°; O3 on C4 equatorial; C7 on C6 equatorial; C11 on C10 equatorial; B15 on C14 axial; hydrogen bond O17-H···O3 1.87 Å	1.4
3	C1-C2-O3-C4 -175°; C2-O3-C4-N5 71°; N5-C6-C7-C8 -65°; C6-C10-C11-O12 -48°; C13-C14-B15-O16 -30°; O3 on C4 equatorial; C7 on C6 equatorial; C11 on C10 equatorial; B15 on C14 axial; hydrogen bond O17-H···O3 1.88 Å	18.0
4	C1-C2-O3-C4 -174°; C2-O3-C4-N5 165°; N5-C6-C7-C8 171°; C6-C10-C11-O12 -49°; C13-C14-B15-O16 54°; O3 on C4 equatorial; C7 on C6 equatorial; C11 on C10 equatorial; B15 on C14 axial	45.1
5	C1-C2-O3-C4 -174°; C2-O3-C4-N5 165°; N5-C6-C7-C8 71°; C6-C10-C11-O12 -71°; C13-C14-B15-O16 -125°; O3 on C4 equatorial; C7 on C6 equatorial; C11 on C10 equatorial; B15 on C14 axial	46.6

CCO[C@H]1N[C@@H](C(C)C)[C@@H](C=O)C[C@H]1B(O)O

conformer	shape	energy above the lowest (kJ/mol)
1	C1-C2-O3-C4 68°; C2-O3-C4-N5 55°; N5-C6-C7-C8 -60°; C6-C10-C11-O12 -94°; C13-C14-B15-O16 -87°; hydrogen bond O17-H···O3 1.88 Å	0.0
2	C1-C2-O3-C4 83°; C2-O3-C4-N5 69°; N5-C6-C7-C8 -59°; C6-C10-C11-O12 126°; C13-C14-B15-O16 -80°; O3 on C4 equatorial; C7 on C6 equatorial; C11 on C10 axial; B15 on C14 axial; hydrogen bond N5-H···O17 2.23 Å	15.0
3	C1-C2-O3-C4 -180°; C2-O3-C4-N5 77°; N5-C6-C7-C8 -178°; C6-C10-C11-O12 -126°; C13-C14-B15-O16 -169°	17.6
4	C1-C2-O3-C4 -105°; C2-O3-C4-N5 63°; N5-C6-C7-C8 43°; C6-C10-C11-O12 117°; C13-C14-B15-O16 -80°; O3 on C4 equatorial; C7 on C6 equatorial; C11 on C10 axial; B15 on C14 axial; hydrogen bond N5-H···O17 2.19 Å	19.1
5	C1-C2-O3-C4 88°; C2-O3-C4-N5 69°; N5-C6-C7-C8 -51°; C6-C10-C11-O12 -88°; C13-C14-B15-O16 -179°	32.1